Electron affinities of radicals (computed, gas phase, 298.15 K, from a machine-learned potential, ±1.9 kJ/mol)

radical	anion	electron affinity (kJ/mol)
CCC[C](O)C(N)=O	CCC[C-](O)C(N)=O	96
COc1nc(C[NH])cs1	COc1nc(C[NH-])cs1	101
[CH2]C(=O)OCNCOC	[CH2-]C(=O)OCNCOC	191
CCCC([O])C(N)=O	CCCC([O-])C(N)=O	253
CCCC(O)C([NH])=O	CCCC(O)C([NH-])=O	321
[O]P(=O)(O)OC[SiH3]	O=P([O-])(O)OC[SiH3]	427